## Reaction energies (calculated, isolated molecules, 298.15 K, ±0.7 kcal/mol)

| reaction | type | reaction enthalpy (kcal/mol) | Gibbs energy of reaction (kcal/mol) |
| --- | --- | --- | --- |
| CC(=O)C1CC(C(F)(F)F)CO1 + CO -> COC(C)(O)C1CC(C(F)(F)F)CO1 | addition of methanol to the carbonyl group | -12.5 | 1.1 |
| CC(=O)C1CC(C(F)(F)F)CO1 + C -> CC(=O)C1CC(C)CO1 + FC(F)F | exchange of groups with methane | 7.8 | 5.7 |